Geometry (calculated, isolated molecules, Å, at the energy minimum)

CC[C@@H]1CCC[C@@H](Br)[C@]1(CCC[C@@H]1C[C@@H]1C(=O)O)NC, C16H28BrNO2:

48
CC[C@@H]1CCC[C@@H](Br)[C@]1(CCC[C@@H]1C[C@@H]1C(=O)O)NC C16H28BrNO2
H 4.197 -0.798 -3.903
C 1.053 0.641 -0.639
Br 1.061 3.186 0.898
H 1.470 -1.401 1.321
C -0.282 2.623 -1.537
H 2.625 -1.590 -3.867
H -4.042 -0.823 4.421
O -2.458 -3.324 3.022
H 1.496 1.770 -3.493
H -1.053 0.176 -0.899
C -3.340 -2.607 3.427
N 2.173 0.331 0.247
C 2.287 -1.055 0.678
C -0.773 0.340 1.217
H -0.846 2.405 -3.617
H -2.864 0.781 3.048
C 2.860 -0.018 -2.394
H 3.335 0.963 -2.322
H 0.034 0.272 1.951
H -4.623 -3.939 3.199
C -1.908 -0.588 1.636
C -0.264 -0.017 -0.174
C 1.364 0.131 -2.101
C 0.962 2.165 -0.788
C -1.814 -0.723 4.238
H 3.222 -1.171 1.224
H 2.325 -1.718 -0.186
C 3.130 -0.628 -3.765
C 0.746 1.028 -3.198
C -2.450 -0.218 2.990
H 1.867 2.501 -1.289
H 0.907 -0.862 -2.181
H 2.793 0.012 -4.579
O -4.622 -3.026 3.513
H 2.127 0.932 1.059
H -2.713 -0.537 0.895
H -1.328 1.055 -2.626
C -0.521 1.767 -2.795
H -1.029 -1.457 4.120
H -1.731 -0.070 5.092
H -1.555 -1.620 1.649
H -1.118 1.375 1.244
H -1.143 2.577 -0.870
H 3.337 -0.631 -1.635
C -3.197 -1.209 3.875
H -0.101 -1.098 -0.214
H -0.149 3.671 -1.804
H 0.555 0.427 -4.087

Rotational constants (GHz): 0.367, 0.135, 0.117

CC[C@@H]1CCC[C@@H](Br)[C@]1(CCC[C@H]1C[C@@H]1C(=O)O)NC, C16H28BrNO2:

48
CC[C@@H]1CCC[C@@H](Br)[C@]1(CCC[C@H]1C[C@@H]1C(=O)O)NC C16H28BrNO2
C 1.459 -0.412 -1.418
H 3.935 -2.580 -0.139
H -2.442 -0.745 -3.366
H -3.634 1.411 1.226
H 0.586 -0.566 0.558
H 3.523 -1.545 4.023
O 3.124 -1.086 3.273
H 1.789 -2.526 -1.256
H 5.415 -0.681 0.136
H -1.241 0.692 1.406
H -1.794 2.962 -1.684
H -3.394 -1.052 0.264
C -2.772 -1.089 2.317
Br 0.943 2.281 0.869
N -1.503 0.448 -1.960
H 2.018 0.501 -1.197
H -3.194 -0.780 -1.782
H -1.853 -1.051 2.902
C -2.333 2.912 0.391
O 4.808 -2.173 2.270
H 0.433 2.047 -1.513
C 2.394 -1.624 -1.374
C -1.846 0.439 0.528
H -3.263 -2.040 2.522
C -2.929 1.510 0.398
H 1.097 -0.308 -2.445
H -3.426 -0.294 2.676
H -1.811 -1.745 0.525
C -0.838 0.521 -0.647
H 2.902 -1.721 -2.337
H 2.537 -0.114 1.081
C 3.467 -1.618 -0.307
C 3.363 -0.796 0.961
H -1.712 -1.698 -2.071
C 3.862 -1.428 2.195
H -0.804 4.020 -0.676
H -1.862 3.110 1.357
H 4.202 0.444 -0.657
C 4.385 -0.466 -0.104
H -3.488 1.341 -0.526
C -0.246 1.952 -0.667
H -0.804 0.610 -2.674
C -2.237 -0.764 -2.297
H -3.113 3.661 0.256
H -0.191 -1.525 -0.670
C -2.470 -0.933 0.831
C -1.298 3.049 -0.716
C 0.259 -0.549 -0.482

Rotational constants (GHz): 0.377, 0.175, 0.166

CC[C@@H]1CCC[C@@H](C(=O)NC2CCCC2)C1, C14H25NO:

41
CC[C@@H]1CCC[C@@H](C(=O)NC2CCCC2)C1 C14H25NO
H -1.036 -2.788 3.429
H -2.471 -2.325 2.523
C 2.345 2.901 -1.977
H 2.136 1.793 0.568
H -0.291 3.547 -1.754
H -1.213 -5.028 2.639
H 2.200 3.950 -1.696
C 0.037 1.424 0.805
C 3.742 2.446 -1.576
C -0.130 2.480 -1.947
H -1.448 2.917 0.412
C 0.245 -0.088 0.733
H 3.879 1.388 -1.798
H 3.923 2.586 -0.511
H 1.396 1.018 -1.627
C -0.689 -2.275 1.332
H 1.122 3.228 0.432
C -1.294 1.860 0.179
H -2.231 2.000 -1.758
H -2.064 -4.992 -0.055
H -2.232 -2.543 -0.134
C -1.246 -2.962 0.087
C -1.364 -4.414 0.544
C 1.221 2.066 -1.370
O 1.228 -0.606 0.226
C -1.276 1.684 -1.335
H 0.358 -2.562 1.444
C -1.785 -4.330 2.031
C -1.526 -2.872 2.461
H 4.505 3.006 -2.115
H -0.608 -2.822 -0.783
H -2.835 -4.587 2.158
C 1.202 2.170 0.156
H -1.540 -0.369 1.688
H -2.136 1.321 0.617
H -0.117 2.354 -3.032
H 2.254 2.859 -3.065
N -0.731 -0.832 1.315
H -1.154 0.624 -1.578
H -0.390 -4.898 0.460
H 0.014 1.672 1.871

Rotational constants (GHz): 1.109, 0.238, 0.225

CC[C@@H]1CCC[C@H](C(=O)NC2CCCC2)C1, C14H25NO:

41
CC[C@@H]1CCC[C@H](C(=O)NC2CCCC2)C1 C14H25NO
C -0.602 -0.710 -0.057
H 1.322 4.035 0.521
C 1.100 2.737 -2.553
O 1.521 -0.237 -1.066
C -0.017 -2.706 3.945
H 0.702 5.613 -1.815
H 1.504 1.891 -3.105
C 0.887 3.912 -0.469
H -0.668 1.836 -0.186
H -0.827 -2.103 4.356
H 0.359 -4.025 2.284
C -1.155 -1.582 -1.184
H -1.889 -1.994 2.042
H -2.567 -3.188 -1.462
H 0.309 -3.398 4.720
H 1.731 4.519 -3.668
H 2.963 3.802 -2.642
H -2.381 -4.094 0.858
C 1.463 4.896 -1.512
C -1.059 -2.567 1.608
H -0.320 -2.130 -1.627
C 1.149 2.519 -1.043
H 0.338 -0.932 1.867
N 0.226 1.533 -0.527
H 0.060 2.886 -2.857
H 0.831 -2.121 0.669
H 2.153 2.182 -0.781
H -1.420 -0.102 0.349
H -3.057 -1.996 -0.271
H -0.192 4.058 -0.369
C -2.198 -2.557 -0.652
H 2.297 5.469 -1.111
C -0.031 -1.576 1.066
C 1.898 4.027 -2.712
C -0.477 -3.458 2.703
C 0.481 0.201 -0.599
H -1.235 -4.192 2.987
C -1.621 -3.414 0.468
H -1.581 -0.954 -1.969
H 0.818 -2.041 3.728
H -0.814 -4.036 0.065

Rotational constants (GHz): 1.140, 0.208, 0.190

CC[C@@H]1CCC[C@@H](C(=O)Nc2ccc(NC(C)=O)[nH]2)CO1, C15H23N3O3:

44
CC[C@@H]1CCC[C@@H](C(=O)Nc2ccc(NC(C)=O)[nH]2)CO1 C15H23N3O3
C 0.161 -0.438 0.549
H -1.758 -1.142 1.216
C 2.447 -0.851 3.493
C -4.489 2.543 -2.106
H 7.522 1.293 0.852
H -2.928 -3.171 -1.442
H -0.031 -1.125 2.456
H -5.021 0.722 -3.138
C 1.932 -0.588 2.249
H -1.437 1.172 -0.721
C -1.313 -0.702 0.318
H -2.689 0.532 -2.217
N 5.287 0.358 1.609
C 3.835 -0.529 3.436
C 6.892 1.152 -0.024
O 0.878 0.023 -0.326
C -1.479 -1.704 -0.830
H -3.372 -2.276 -0.010
N 0.620 -0.746 1.794
C 4.083 -0.087 2.161
C -3.578 0.226 -1.652
C -3.810 -1.268 -1.857
H -3.654 2.795 -2.761
H 6.860 2.071 -0.601
H 7.327 0.377 -0.652
O -3.353 0.539 -0.279
H -4.857 -1.498 -1.650
N 2.926 -0.124 1.437
H -4.239 2.869 -1.099
C -1.989 0.647 0.064
C -2.925 -2.173 -1.000
C -4.762 1.047 -2.128
H 2.823 0.150 0.470
C 5.479 0.753 0.319
H 4.553 -0.609 4.233
H -5.358 3.108 -2.441
H 1.903 -1.227 4.342
O 4.582 0.769 -0.507
H -1.087 -1.268 -1.751
H -1.948 1.250 0.972
H 6.072 0.375 2.233
H -0.849 -2.569 -0.609
H -5.613 0.807 -1.488
H -3.645 -1.482 -2.917

Rotational constants (GHz): 0.640, 0.114, 0.106